# Calculated bond dissociation enthalpies (gas phase, 298.15 K, ±2 kJ/mol)

## O=CCC=CCO

bond  radicals formed      bond dissociation enthalpy (kJ/mol)
C-C   [CH]=O + [CH2]C=CCO  287
C-C   [CH2]C=O + [CH]=CCO  393
C-C   [CH]=CCC=O + [CH2]O  410
C-O   [CH2]C=CCC=O + [OH]  333
C-H   O=[C]CC=CCO + [H]    373
C-H   O=C[CH]C=CCO + [H]   335
C-H   O=CC[C]=CCO + [H]    452
C-H   O=CCC=[C]CO + [H]    453
C-H   O=CCC=C[CH]O + [H]   328
O-H   [O]CC=CCC=O + [H]    443

## CC(C)(C)c1ccccc1O

bond  radicals formed              bond dissociation enthalpy (kJ/mol)
C-C   [CH3] + C[C](C)c1ccccc1O     325
C-C   C[C](C)C + Oc1[c]cccc1       407
C-O   CC(C)(C)c1[c]cccc1 + [OH]    454
C-H   [CH2]C(C)(C)c1ccccc1O + [H]  428
C-H   CC(C)(C)c1[c]cccc1O + [H]    463
C-H   CC(C)(C)c1c[c]ccc1O + [H]    474
C-H   CC(C)(C)c1cc[c]cc1O + [H]    473
C-H   CC(C)(C)c1ccc[c]c1O + [H]    472
O-H   CC(C)(C)c1ccccc1[O] + [H]    356

## Fc1ccc2ccoc2c1

bond  radicals formed         bond dissociation enthalpy (kJ/mol)
C-F   [F] + [c]1ccc2ccoc2c1   528
C-H   Fc1[c]cc2ccoc2c1 + [H]  484
C-H   Fc1c[c]c2ccoc2c1 + [H]  476
C-H   Fc1ccc2[c]coc2c1 + [H]  503
C-H   Fc1ccc2c[c]oc2c1 + [H]  501
C-H   Fc1[c]c2occc2cc1 + [H]  493

## CS(=O)(=O)CN=CCCO

bond  radicals formed               bond dissociation enthalpy (kJ/mol)
C-S   [CH3] + O=[S](=O)CN=CCCO      309
C-S   C[S](=O)=O + [CH2]N=CCCO      255
C-N   [CH2]S(C)(=O)=O + [N]=CCCO    334
C-C   [CH]=NCS(C)(=O)=O + [CH2]CO   405
C-C   [CH2]C=NCS(C)(=O)=O + [CH2]O  330
C-O   [CH2]CC=NCS(C)(=O)=O + [OH]   408
C-H   [CH2]S(=O)(=O)CN=CCCO + [H]   442
C-H   CS(=O)(=O)[CH]N=CCCO + [H]    393
C-H   CS(=O)(=O)CN=[C]CCO + [H]     412
C-H   CS(=O)(=O)CN=C[CH]CO + [H]    376
C-H   CS(=O)(=O)CN=CC[CH]O + [H]    400
O-H   CS(=O)(=O)CN=CCC[O] + [H]     456

## C=Cc1cc(Cc2ccccc2)oc1F

bond  radicals formed                    bond dissociation enthalpy (kJ/mol)
C-C   [CH]=C + Fc1[c]cc(Cc2ccccc2)o1     526
C-C   C=Cc1c[c]oc1F + [CH2]c1ccccc1      425
C-C   [CH2]c1cc(C=C)c(F)o1 + [c]1ccccc1  366
C-F   C=Cc1[c]oc(Cc2ccccc2)c1 + [F]      546
C-H   [CH]=Cc1cc(Cc2ccccc2)oc1F + [H]    468
C-H   C=[C]c1cc(Cc2ccccc2)oc1F + [H]     445
C-H   C=Cc1[c]c(Cc2ccccc2)oc1F + [H]     504
C-H   C=Cc1cc([CH]c2ccccc2)oc1F + [H]    333
C-H   C=Cc1cc(Cc2[c]cccc2)oc1F + [H]     472
C-H   C=Cc1cc(Cc2c[c]ccc2)oc1F + [H]     472
C-H   C=Cc1cc(Cc2cc[c]cc2)oc1F + [H]     472

## COC(=O)CCCCCc1ccccc1

bond  radicals formed                  bond dissociation enthalpy (kJ/mol)
C-O   [CH3] + [O]C(=O)CCCCCc1ccccc1    368
C-O   C[O] + O=[C]CCCCCc1ccccc1        422
C-C   CO[C]=O + [CH2]CCCCc1ccccc1      396
C-C   [CH2]C(=O)OC + [CH2]CCCc1ccccc1  362
C-C   [CH2]CC(=O)OC + [CH2]CCc1ccccc1  377
C-C   [CH2]CCC(=O)OC + [CH2]Cc1ccccc1  379
C-C   [CH2]CCCC(=O)OC + [CH2]c1ccccc1  326
C-C   [CH2]CCCCC(=O)OC + [c]1ccccc1    433
C-H   [CH2]OC(=O)CCCCCc1ccccc1 + [H]   418
C-H   COC(=O)[CH]CCCCc1ccccc1 + [H]    396
C-H   COC(=O)C[CH]CCCc1ccccc1 + [H]    414
C-H   COC(=O)CC[CH]CCc1ccccc1 + [H]    412
C-H   COC(=O)CCC[CH]Cc1ccccc1 + [H]    415
C-H   COC(=O)CCCC[CH]c1ccccc1 + [H]    375
C-H   COC(=O)CCCCCc1[c]cccc1 + [H]     470
C-H   COC(=O)CCCCCc1c[c]ccc1 + [H]     470
C-H   COC(=O)CCCCCc1cc[c]cc1 + [H]     472

## COc1ccc2cccc(S(C)(=O)=O)c2c1

bond  radicals formed                         bond dissociation enthalpy (kJ/mol)
C-O   [CH3] + CS(=O)(=O)c1cccc2ccc([O])cc12   278
C-O   C[O] + CS(=O)(=O)c1cccc2cc[c]cc12       435
C-S   COc1ccc2ccc[c]c2c1 + C[S](=O)=O         348
C-S   COc1ccc2cccc([S](=O)=O)c2c1 + [CH3]     302
C-H   [CH2]Oc1ccc2cccc(S(C)(=O)=O)c2c1 + [H]  414
C-H   COc1[c]cc2cccc(S(C)(=O)=O)c2c1 + [H]    481
C-H   COc1c[c]c2cccc(S(C)(=O)=O)c2c1 + [H]    474
C-H   COc1ccc2[c]ccc(S(C)(=O)=O)c2c1 + [H]    473
C-H   COc1ccc2c[c]cc(S(C)(=O)=O)c2c1 + [H]    475
C-H   COc1ccc2cc[c]c(S(C)(=O)=O)c2c1 + [H]    479
C-H   [CH2]S(=O)(=O)c1cccc2ccc(OC)cc12 + [H]  436
C-H   COc1[c]c2c(S(C)(=O)=O)cccc2cc1 + [H]    472